# Computed conformers of C[C@@H](CCN)OC(=O)CBr (isolated molecules, atoms numbered as in the SMILES, hydrogens last, from a machine-learned potential, ±0.4 kJ/mol)

{"conformer": "1", "shape": "C1-C2-C3-C4 -179°; C2-C3-C4-N5 61°; C3-C4-N5-H19 168°; C1-C2-O6-C7 83°; C2-O6-C7-O8 6°", "delta_e_kj_per_mol": 0.0}
{"conformer": "2", "shape": "C1-C2-C3-C4 -179°; C2-C3-C4-N5 -83°; C3-C4-N5-H19 -176°; C1-C2-O6-C7 80°; C2-O6-C7-O8 -1°", "delta_e_kj_per_mol": 0.2}
{"conformer": "3", "shape": "C1-C2-C3-C4 -62°; C2-C3-C4-N5 -56°; C3-C4-N5-H19 178°; C1-C2-O6-C7 80°; C2-O6-C7-O8 4°", "delta_e_kj_per_mol": 1.8}
{"conformer": "4", "shape": "C1-C2-C3-C4 -176°; C2-C3-C4-N5 62°; C3-C4-N5-H19 71°; C1-C2-O6-C7 81°; C2-O6-C7-O8 -1°", "delta_e_kj_per_mol": 2.5}